## Reaction enthalpies from bond strengths, calculated (gas phase, 298.15 K, bond dissociation enthalpies in kcal/mol, ±0.5 kcal/mol)

COCOc1ncsn1 + N (ammonia) → COCN + Oc1ncsn1; broken C-O in COCOc1ncsn1 73.8, N-H in N (ammonia) 107.2; formed C-N in COCN 87.9, O-H in Oc1ncsn1 93.6; ΔH 181.0 - 181.5 = -0.5 kcal/mol